**Snake of single atoms of H, H12, calculated**

Start (Å):
H (0.04, -0.09, 0.02); H (0.71, 1.04, 0.01); H (1.72, 1.80, -0.03); H (2.66, 0.80, 0.06); H (3.38, -0.23, -0.02); H (4.00, -1.21, -0.11); H (5.09, -1.70, -0.00); H (6.08, -0.72, 0.07); H (6.70, 0.33, 0.01); H (7.57, 1.32, 0.01); H (8.67, 1.57, -0.04); H (9.45, 0.55, 0.04)

Relaxed: 6 H2
Energy released: 12.7 eV, ±2%

Relaxed positions (Å):
H (-0.92, 0.00, 0.01); H (-0.35, 0.48, 0.02); H (1.88, 2.41, -0.01); H (2.25, 1.76, -0.02); H (2.34, -1.18, -0.12); H (3.08, -1.18, -0.02); H (5.72, -2.24, -0.00); H (6.30, -1.78, -0.03); H (7.00, 0.96, 0.15); H (7.50, 1.50, 0.05); H (10.40, 1.65, -0.02); H (10.87, 1.08, -0.01)